Calculated bond dissociation enthalpies (isolated molecules, 298.15 K, ±0.5 kcal/mol)

COCC#CC(=O)OC

bond: radicals formed | bond dissociation enthalpy (kcal/mol)
- C-C: [C]#CCOC + CO[C]=O | 122.6
- C-C: [CH2]OC + [C]#CC(=O)OC | 120.8
- C-H: [CH2]OC(=O)C#CCOC + hydrogen atom ([H]) | 99.5
- C-H: [CH2]OCC#CC(=O)OC + hydrogen atom ([H]) | 97.3
- C-O: COCC#C[C]=O + methoxy radical (C[O]) | 96.5
- C-O: COCC#CC([O])=O + methyl radical ([CH3]) | 87.9
- C-O: methyl radical ([CH3]) + COC(=O)C#CC[O] | 85.5
- C-H: CO[CH]C#CC(=O)OC + hydrogen atom ([H]) | 80.9
- C-O: methoxy radical (C[O]) + [CH2]C#CC(=O)OC | 71.4

CC(=O)Oc1ccccc1OC(C)=O

- C-H: CC(=O)Oc1[c]cccc1OC(C)=O + hydrogen atom ([H]) | 114.3
- C-H: CC(=O)Oc1c[c]ccc1OC(C)=O + hydrogen atom ([H]) | 113.5
- C-O: CC([O])=O + CC(=O)Oc1[c]cccc1 | 100.6
- C-H: [CH2]C(=O)Oc1ccccc1OC(C)=O + hydrogen atom ([H]) | 98.8
- C-C: methyl radical ([CH3]) + CC(=O)Oc1ccccc1O[C]=O | 93.8
- C-O: acetyl radical (C[C]=O) + CC(=O)Oc1ccccc1[O] | 74.8

O=C(C=CCO)c1ccncc1

- C-H: O=C(C=CCO)c1[c]cncc1 + hydrogen atom ([H]) | 112.0
- C-H: O=C([C]=CCO)c1ccncc1 + hydrogen atom ([H]) | 108.1
- C-H: O=C(C=CCO)c1c[c]ncc1 + hydrogen atom ([H]) | 107.5
- C-H: O=C(C=[C]CO)c1ccncc1 + hydrogen atom ([H]) | 107.2
- O-H: [O]CC=CC(=O)c1ccncc1 + hydrogen atom ([H]) | 105.6
- C-C: [CH]=CC(=O)c1ccncc1 + [CH2]O | 98.9
- C-C: O=[C]c1ccncc1 + [CH]=CCO | 97.6
- C-C: O=[C]C=CCO + [c]1ccncc1 | 95.4
- C-O: [CH2]C=CC(=O)c1ccncc1 + hydroxyl radical ([OH]) | 76.0
- C-H: O=C(C=C[CH]O)c1ccncc1 + hydrogen atom ([H]) | 66.7